Calculated effects of one substituent (gas phase, 298.15 K, ±0.019 eV):

Loss of water

substituent: molecule, product, reaction enthalpy (eV)
- methoxycarbonyl: COC(=O)CC(O)(O)C(N)=O, COC(=O)C=C(O)C(N)=O + O, 0.333
- nitro: NC(=O)C(O)(O)C[N+](=O)[O-], NC(=O)C(O)=C[N+](=O)[O-] + O, 0.436
- 4-chlorophenyl: NC(=O)C(O)(O)Cc1ccc(Cl)cc1, NC(=O)C(O)=Cc1ccc(Cl)cc1 + O, 0.460
- isopropenyl: C=C(C)CC(O)(O)C(N)=O, C=C(C)C=C(O)C(N)=O + O, 0.471
- isopropyl: CC(C)CC(O)(O)C(N)=O, CC(C)C=C(O)C(N)=O + O, 0.511
- methylthio: CSCC(O)(O)C(N)=O, CSC=C(O)C(N)=O + O, 0.640
- H: CC(O)(O)C(N)=O, C=C(O)C(N)=O + O, 0.655

Proton affinity

substituent: molecule, product, proton affinity (eV)
- bromo: ClCCSCBr, ClCC[SH+]CBr, 8.288
- formyl: O=CCSCCCl, O=CC[SH+]CCCl, 8.343
- methylsulfinyl: CS(=O)CSCCCl, CS(=O)C[SH+]CCCl, 8.483
- 4-cyanophenyl: N#Cc1ccc(CSCCCl)cc1, N#Cc1ccc(C[SH+]CCCl)cc1, 8.505
- methoxy: COCSCCCl, COC[SH+]CCCl, 8.604
- H: CSCCCl, C[SH+]CCCl, 8.613
- propynyl: CC#CCSCCCl, CC#CC[SH+]CCCl, 8.725
- 2-furyl: ClCCSCc1ccco1, ClCC[SH+]Cc1ccco1, 8.756
- trimethylsilyl: C[Si](C)(C)CSCCCl, C[Si](C)(C)C[SH+]CCCl, 8.988

substituent: molecule, product, proton affinity (eV)
- bromo: C=CCCO[SiH2]Br, C=CCC[OH+][SiH2]Br, 8.374
- cyanomethyl: C=CCCO[SiH2]CC#N, C=CCC[OH+][SiH2]CC#N, 8.459
- H: C=CCCO[SiH3], C=CCC[OH+][SiH3], 8.549
- chloromethyl: C=CCCO[SiH2]CCl, C=CCC[OH+][SiH2]CCl, 8.582
- methyl: C=CCCO[SiH2]C, C=CCC[OH+][SiH2]C, 8.729
- dimethylamino: C=CCCO[SiH2]N(C)C, C=CCC[OH+][SiH2]N(C)C, 8.941